## Deprotonation enthalpies (computed, isolated molecules, 298.15 K, ±0.5 kcal/mol)

### O=CN1CC(F)CC1=O

ion formed	atom	deprotonation enthalpy (kcal/mol)
O=CN1CC(F)[CH-]C1=O	C	344.2

### CC(=O)Oc1cc(Cl)on1

ion formed	atom	deprotonation enthalpy (kcal/mol)
[CH2-]C(=O)Oc1cc(Cl)on1	C	351.8

### O=C(CF)OCBr

ion formed	atom	deprotonation enthalpy (kcal/mol)
O=C([CH-]F)OCBr	C	356.2